Computed electron affinities of radicals (gas phase, 298.15 K, machine-learned potential, ±2 kJ/mol)

radical: anion; electron affinity (kJ/mol)
N#C[CH]Oc1cccc(C(F)(F)F)c1: N#C[CH-]Oc1cccc(C(F)(F)F)c1; 192
CC(=O)O[C]1CC(O)CCC1=O: CC(=O)O[C-]1CC(O)CCC1=O; 199
CC(=O)OC1CC(O)C[CH]C1=O: CC(=O)OC1CC(O)C[CH-]C1=O; 203
[CH2]C(=O)OC1CC(O)CCC1=O: [CH2-]C(=O)OC1CC(O)CCC1=O; 222
CC(=O)OC1CC([O])CCC1=O: CC(=O)OC1CC([O-])CCC1=O; 256
N#Cc1cccc([S])c1: N#Cc1cccc([S-])c1; 281